**Bond strengths (computed, isolated molecules, 298.15 K, from a machine-learned potential, ±1.8 kJ/mol)**

[SiH3]C1CN1:

bond	radicals formed	bond dissociation enthalpy (kJ/mol)
C-Si	[SiH3] + [CH]1CN1	377
Si-H	[SiH2]C1CN1 + hydrogen atom ([H])	383
N-H	[SiH3]C1C[N]1 + hydrogen atom ([H])	386
C-H	[SiH3][C]1CN1 + hydrogen atom ([H])	411
C-H	[SiH3]C1[CH]N1 + hydrogen atom ([H])	438

c1cc(C2CN2)ccn1:

bond	radicals formed	bond dissociation enthalpy (kJ/mol)
N-H	c1cc(C2C[N]2)ccn1 + hydrogen atom ([H])	398
C-H	c1cc([C]2CN2)ccn1 + hydrogen atom ([H])	407
C-H	[CH]1NC1c1ccncc1 + hydrogen atom ([H])	441
C-H	[c]1cc(C2CN2)ccn1 + hydrogen atom ([H])	449
C-C	[c]1ccncc1 + [CH]1CN1	461
C-H	[c]1cnccc1C1CN1 + hydrogen atom ([H])	474